## Reaction thermochemistry, calculated (isolated molecules, 298.15 K, machine-learned potential, ±0.03 eV)

reaction: type | heat of reaction (eV)
OCCCCCCO = O=CCCCCCO + hydrogen ([H][H]): loss of hydrogen from the alcohol | 0.687
OCCCCCCO + chlorine (ClCl) = OCCCCCC(O)Cl + hydrogen chloride (Cl): chlorination of a saturated carbon | -1.549
OCCCCCCO + methane (C) = 1-butanol (CCCCO) + 1-propanol (CCCO): exchange of groups with methane | 0.110
OCCCCCCO + chlorine (ClCl) = OCCCC(Cl)CCO + hydrogen chloride (Cl): chlorination of a saturated carbon | -1.449